Conformers, computed (isolated molecules, atoms numbered as in the SMILES, hydrogens last, from a machine-learned potential, ±0.004 eV):

**CC(C)c1cccc(C(=O)NCC(F)(F)F)c1**

conformer  shape                                                                                                energy above the lowest (eV)
1          C1-C2-C4-C5 114°; C7-C8-C9-O10 -157°; C8-C9-N11-C12 -178°; C9-N11-C12-C13 110°; N11-C12-C13-F14 61°  0.000
2          C1-C2-C4-C5 115°; C7-C8-C9-O10 157°; C8-C9-N11-C12 -175°; C9-N11-C12-C13 102°; N11-C12-C13-F14 179°  0.001
3          C1-C2-C4-C5 61°; C7-C8-C9-O10 -155°; C8-C9-N11-C12 -177°; C9-N11-C12-C13 111°; N11-C12-C13-F14 -61°  0.004
4          C1-C2-C4-C5 126°; C7-C8-C9-O10 21°; C8-C9-N11-C12 -179°; C9-N11-C12-C13 110°; N11-C12-C13-F14 -61°   0.009
5          C1-C2-C4-C5 116°; C7-C8-C9-O10 -23°; C8-C9-N11-C12 -176°; C9-N11-C12-C13 103°; N11-C12-C13-F14 -61°  0.012

**CC(C)c1cccc(C(=O)NCC(N)=O)c1**

conformer  shape                                                                                                                                 energy above the lowest (eV)
1          C1-C2-C4-C5 -117°; C7-C8-C9-O10 160°; C8-C9-N11-C12 178°; C9-N11-C12-C13 83°; N11-C12-C13-N14 -69°; hydrogen bond N14-H···O10 2.02 Å  0.000
2          C1-C2-C4-C5 63°; C7-C8-C9-O10 -158°; C8-C9-N11-C12 -178°; C9-N11-C12-C13 -83°; N11-C12-C13-N14 68°; hydrogen bond N14-H···O10 2.01 Å  0.004
3          C1-C2-C4-C5 60°; C7-C8-C9-O10 -155°; C8-C9-N11-C12 180°; C9-N11-C12-C13 -82°; N11-C12-C13-N14 69°; hydrogen bond N14-H···O10 2.01 Å   0.005
4          C1-C2-C4-C5 116°; C7-C8-C9-O10 -24°; C8-C9-N11-C12 -178°; C9-N11-C12-C13 -84°; N11-C12-C13-N14 69°; hydrogen bond N14-H···O10 2.04 Å  0.016
5          C1-C2-C4-C5 121°; C7-C8-C9-O10 163°; C8-C9-N11-C12 -178°; C9-N11-C12-C13 174°; N11-C12-C13-N14 176°                                   0.036

**CC(C)c1cccc(C(=O)NCCO)c1**

conformer  shape                                                                                                                                   energy above the lowest (eV)
1          C1-C2-C4-C5 -120°; C7-C8-C9-O10 -156°; C8-C9-N11-C12 -176°; C9-N11-C12-C13 -69°; N11-C12-C13-O14 84°; hydrogen bond O14-H···O10 1.85 Å  0.000
2          C1-C2-C4-C5 64°; C7-C8-C9-O10 156°; C8-C9-N11-C12 176°; C9-N11-C12-C13 71°; N11-C12-C13-O14 -82°; hydrogen bond O14-H···O10 1.86 Å      0.005
3          C1-C2-C4-C5 61°; C7-C8-C9-O10 159°; C8-C9-N11-C12 -173°; C9-N11-C12-C13 85°; N11-C12-C13-O14 63°                                        0.048
4          C1-C2-C4-C5 116°; C7-C8-C9-O10 159°; C8-C9-N11-C12 -176°; C9-N11-C12-C13 -151°; N11-C12-C13-O14 -59°                                    0.053
5          C1-C2-C4-C5 117°; C7-C8-C9-O10 160°; C8-C9-N11-C12 -174°; C9-N11-C12-C13 -83°; N11-C12-C13-O14 -60°                                     0.058